**Computed bond lengths and angles (gas phase, atoms numbered as in the SMILES, hydrogens last)**

CC(=O)c1c[nH]c(S(C)(=O)=O)n1:

bond: length (Å)
C1-C2: 1.501
C2=O3: 1.215
C2-C4: 1.478
C4:C5: 1.378
C5:N6: 1.359
N6:C7: 1.360
C7-S8: 1.759
S8-C9: 1.759
S8=O10: 1.436
S8=O11: 1.426
C7:N12: 1.308
N12:C4: 1.376

angle: value (degrees)
C1-C2-O3: 123.2
C1-C2-C4: 117.0
O3-C2-C4: 119.8
C2-C4-C5: 126.3
C2-C4-N12: 123.3
C5-C4-N12: 110.4
C4-C5-N6: 105.5
C5-N6-C7: 106.9
N6-C7-S8: 120.1
N6-C7-N12: 112.6
S8-C7-N12: 127.2
C7-S8-C9: 102.8
C7-S8-O10: 104.3
C7-S8-O11: 109.6

C#C[C@H]1C[C@@H](O)CO1:

bond: length (Å)
C1#C2: 1.206
C2-C3: 1.475
C3-C4: 1.528
C4-C5: 1.531
C5-O6: 1.416
C5-C7: 1.541
C7-O8: 1.430
O8-C3: 1.419

angle: value (degrees)
C1-C2-C3: 177.8
C2-C3-C4: 111.9
C2-C3-O8: 111.3
C4-C3-O8: 103.3
C3-C4-C5: 101.9
C4-C5-O6: 113.1
C4-C5-C7: 102.7
O6-C5-C7: 112.7
C5-C7-O8: 107.4
C7-O8-C3: 107.3

C#CC(=C)CO/C=C/c1ccc(N)cc1:

bond: length (Å)
C1#C2: 1.207
C2-C3: 1.431
C3=C4: 1.337
C3-C5: 1.502
C5-O6: 1.408
O6-C7: 1.357
C7=C8: 1.339
C8-C9: 1.468
C9:C10: 1.397
C10:C11: 1.387
C11:C12: 1.394
C12-N13: 1.398
C12:C14: 1.396
C14:C15: 1.386
C15:C9: 1.399

angle: value (degrees)
C1-C2-C3: 176.9
C2-C3-C4: 122.2
C2-C3-C5: 114.1
C4-C3-C5: 123.8
C3-C5-O6: 109.6
C5-O6-C7: 115.9
O6-C7-C8: 127.4
C7-C8-C9: 123.4
C8-C9-C10: 119.6
C8-C9-C15: 123.1
C10-C9-C15: 117.3
C9-C10-C11: 121.7
C10-C11-C12: 120.5
C11-C12-N13: 120.8

Cc1ccc([C@@H]2C=C[C@@H](C#N)C=C2)cc1:

bond: length (Å)
C1-C2: 1.502
C2:C3: 1.393
C3:C4: 1.392
C4:C5: 1.391
C5-C6: 1.518
C6-C7: 1.501
C7=C8: 1.331
C8-C9: 1.506
C9-C10: 1.473
C10#N11: 1.156
C9-C12: 1.506
C12=C13: 1.331
C5:C14: 1.394
C14:C15: 1.388
C15:C2: 1.396
C13-C6: 1.501

angle: value (degrees)
C1-C2-C3: 121.0
C1-C2-C15: 120.9
C3-C2-C15: 118.1
C2-C3-C4: 121.0
C3-C4-C5: 120.7
C4-C5-C6: 121.2
C4-C5-C14: 118.5
C6-C5-C14: 120.3
C5-C6-C7: 110.9
C5-C6-C13: 110.9
C7-C6-C13: 112.0
C6-C7-C8: 124.5
C7-C8-C9: 123.1
C8-C9-C10: 110.1